Reaction enthalpies from bond strengths, computed (isolated molecules, 298.15 K, bond dissociation enthalpies in kJ/mol, ±2 kJ/mol)

CCc1nc(C#N)co1 + hydrogen bromide, Br → N#Cc1coc(Br)n1 + ethane, CC: ΔH 68 kJ/mol
  broken: C-C in CCc1nc(C#N)co1 479, Br-H in hydrogen bromide, Br 365
  formed: C-Br in N#Cc1coc(Br)n1 353, C-H in ethane, CC 423

N#CCC(N)Cc1ccccc1 + hydrogen bromide, Br → NBr + N#CCCCc1ccccc1: ΔH 95 kJ/mol
  broken: N-C in N#CCC(N)Cc1ccccc1 370, Br-H in hydrogen bromide, Br 365
  formed: N-Br in NBr 218, C-H in N#CCCCc1ccccc1 422